## Conformers (computed, isolated molecules, atoms numbered as in the SMILES, hydrogens last, ±0.4 kJ/mol)

### c1nc(OC[C@H]2CC[C@H]3CCCCCC[C@@]34CCCC[C@H]24)no1

conformer: shape | energy above the lowest (kJ/mol)
1: N2-C3-O4-C5 -180°; C3-O4-C5-C6 179°; O4-C5-C6-C7 -65° | 0.00
2: N2-C3-O4-C5 -179°; C3-O4-C5-C6 78°; O4-C5-C6-C7 53° | 3.10
3: N2-C3-O4-C5 2°; C3-O4-C5-C6 -177°; O4-C5-C6-C7 56° | 8.43
4: N2-C3-O4-C5 5°; C3-O4-C5-C6 172°; O4-C5-C6-C7 163° | 8.45
5: N2-C3-O4-C5 9°; C3-O4-C5-C6 114°; O4-C5-C6-C7 -70° | 10.18

### CN(C)[C@H](F)CB(O)O

1: C1-N2-C4-F5 61°; N2-C4-C6-B7 -52°; C4-C6-B7-O8 -159°; C6-B7-O8-H19 -178°; C6-B7-O9-H20 0°; hydrogen bond O9-H···N2 1.93 Å | 0.00
2: C1-N2-C4-F5 63°; N2-C4-C6-B7 -53°; C4-C6-B7-O8 22°; C6-B7-O8-H19 0°; C6-B7-O9-H20 3°; hydrogen bond O8-H···N2 1.94 Å | 10.35
3: C1-N2-C4-F5 67°; N2-C4-C6-B7 -178°; C4-C6-B7-O8 149°; C6-B7-O8-H19 178°; C6-B7-O9-H20 -1° | 10.55
4: C1-N2-C4-F5 -59°; N2-C4-C6-B7 51°; C4-C6-B7-O8 -22°; C6-B7-O8-H19 2°; C6-B7-O9-H20 -4°; hydrogen bond O8-H···N2 1.93 Å | 24.77
5: C1-N2-C4-F5 64°; N2-C4-C6-B7 -52°; C4-C6-B7-O8 -65°; C6-B7-O8-H19 177°; C6-B7-O9-H20 -179° | 28.64

### C#Cc1sc(F)c(C)c1N(C(=O)O)[C@H]1N[C@H](O)S[C@H]1N(N)CCO

1: C7-C9-N10-C11 -101°; C9-N10-C11-O12 -6°; N10-C11-O13-H29 180°; C9-N10-C14-N15 2°; N15-C16-O17-H33 -132° | 0.00
2: C7-C9-N10-C11 69°; C9-N10-C11-O12 -179°; N10-C11-O13-H29 180°; C9-N10-C14-N15 2°; N15-C16-O17-H33 -116°; hydrogen bond O24-H···O12 1.98 Å | 3.48
3: C7-C9-N10-C11 82°; C9-N10-C11-O12 178°; N10-C11-O13-H29 180°; C9-N10-C14-N15 -72°; N15-C16-O17-H33 39°; hydrogen bond N21-H···O24 2.18 Å | 14.72
4: C7-C9-N10-C11 -82°; C9-N10-C11-O12 3°; N10-C11-O13-H29 -179°; C9-N10-C14-N15 -96°; N15-C16-O17-H33 -135°; hydrogen bond N21-H···O24 2.26 Å | 28.41
5: C7-C9-N10-C11 -83°; C9-N10-C11-O12 19°; N10-C11-O13-H29 -180°; C9-N10-C14-N15 -135°; N15-C16-O17-H33 40° | 28.61

### C#Cc1sc(F)c(C)c1N(C(=O)O)[C@H]1N[C@H](O)S[C@@H]1N(N)CCO

1: C7-C9-N10-C11 71°; C9-N10-C11-O12 -176°; N10-C11-O13-H29 180°; C9-N10-C14-N15 -17°; N15-C16-O17-H33 -53°; hydrogen bond N21-H···O24 2.16 Å | 0.00
2: C7-C9-N10-C11 92°; C9-N10-C11-O12 172°; N10-C11-O13-H29 178°; C9-N10-C14-N15 -93°; N15-C16-O17-H33 -67°; hydrogen bond N21-H···O24 2.28 Å | 3.85
3: C7-C9-N10-C11 82°; C9-N10-C11-O12 172°; N10-C11-O13-H29 180°; C9-N10-C14-N15 1°; N15-C16-O17-H33 81° | 10.75
4: C7-C9-N10-C11 -100°; C9-N10-C11-O12 -172°; N10-C11-O13-H29 -180°; C9-N10-C14-N15 -38°; N15-C16-O17-H33 -62° | 12.47
5: C7-C9-N10-C11 -60°; C9-N10-C11-O12 -7°; N10-C11-O13-H29 178°; C9-N10-C14-N15 119°; N15-C16-O17-H33 -70° | 16.95

### C#Cc1sc(F)c(C)c1N(C(=O)O)[C@H]1N[C@@H](O)S[C@H]1N(N)CCO

1: C7-C9-N10-C11 69°; C9-N10-C11-O12 -174°; N10-C11-O13-H29 180°; C9-N10-C14-N15 -49°; N15-C16-O17-H33 49° | 0.00
2: C7-C9-N10-C11 -95°; C9-N10-C11-O12 168°; N10-C11-O13-H29 -179°; C9-N10-C14-N15 12°; N15-C16-O17-H33 -172° | 7.99
3: C7-C9-N10-C11 -81°; C9-N10-C11-O12 -6°; N10-C11-O13-H29 -180°; C9-N10-C14-N15 -26°; N15-C16-O17-H33 56° | 9.27
4: C7-C9-N10-C11 -94°; C9-N10-C11-O12 -178°; N10-C11-O13-H29 -179°; C9-N10-C14-N15 -77°; N15-C16-O17-H33 -168° | 19.79
5: C7-C9-N10-C11 -88°; C9-N10-C11-O12 170°; N10-C11-O13-H29 -179°; C9-N10-C14-N15 -20°; N15-C16-O17-H33 56°; hydrogen bond N21-H···O12 1.95 Å | 27.99

### C#Cc1sc(F)c(C)c1N(C(=O)O)[C@H]1N[C@@H](O)S[C@@H]1N(N)CCO

1: C7-C9-N10-C11 -61°; C9-N10-C11-O12 -7°; N10-C11-O13-H29 178°; C9-N10-C14-N15 123°; N15-C16-O17-H33 50° | 0.00
2: C7-C9-N10-C11 -75°; C9-N10-C11-O12 177°; N10-C11-O13-H29 -179°; C9-N10-C14-N15 118°; N15-C16-O17-H33 50°; hydrogen bond O17-H···O12 1.90 Å; hydrogen bond N21-H···O24 2.21 Å | 0.63
3: C7-C9-N10-C11 111°; C9-N10-C11-O12 -2°; N10-C11-O13-H29 179°; C9-N10-C14-N15 119°; N15-C16-O17-H33 -73° | 6.11
4: C7-C9-N10-C11 -68°; C9-N10-C11-O12 176°; N10-C11-O13-H29 -178°; C9-N10-C14-N15 126°; N15-C16-O17-H33 76°; hydrogen bond N15-H···O12 2.15 Å | 17.34
5: C7-C9-N10-C11 -120°; C9-N10-C11-O12 -160°; N10-C11-O13-H29 -178°; C9-N10-C14-N15 93°; N15-C16-O17-H33 -177° | 23.21